**Conformers (computed, isolated molecules, atoms numbered as in the SMILES, hydrogens last, ±0.1 kcal/mol)**

C[C@H]1[C@@H]2COCO[C@]2(C(F)F)[C@H]2O[C@]21C(F)F:

conformer: shape | ΔE (kcal/mol)
1: O7-C8-C9-F10 -50°; O13-C14-C15-F16 -161°; C2 on C3 axial; C9 on C8 axial; C12 on C8 equatorial | 0.00
2: O7-C8-C9-F10 -49°; O13-C14-C15-F16 75°; C2 on C3 axial; C9 on C8 axial; C12 on C8 equatorial | 0.91
3: O7-C8-C9-F10 179°; O13-C14-C15-F16 -162°; C2 on C3 axial; C9 on C8 axial; C12 on C8 equatorial | 1.81
4: O7-C8-C9-F10 180°; O13-C14-C15-F16 -43°; C2 on C3 axial; C9 on C8 axial; C12 on C8 equatorial | 2.93
5: O7-C8-C9-F10 -179°; O13-C14-C15-F16 80° | 5.90

C[C@H]1[C@H]2N[C@H]2[C@@](Cl)(OC(F)(F)F)[C@@H]1/N=N/c1nnno1:

1: C5-C6-O8-C9 -37°; C6-O8-C9-F10 -169°; C6-C13-N14-N15 138°; N14-N15-C16-N17 -178° | 0.00
2: C5-C6-O8-C9 -39°; C6-O8-C9-F10 -169°; C6-C13-N14-N15 -131°; N14-N15-C16-N17 46° | 0.61
3: C5-C6-O8-C9 -67°; C6-O8-C9-F10 157°; C6-C13-N14-N15 131°; N14-N15-C16-N17 -51° | 0.82
4: C5-C6-O8-C9 162°; C6-O8-C9-F10 166°; C6-C13-N14-N15 142°; N14-N15-C16-N17 -177° | 0.90

C[C@H]1[C@H]2SCCC[C@H](O)C[C@H]2C[C@H]2CNC[C@H](N)[C@@H]21:

1: C7-C8-O9-H32 175°; C16-C17-N18-H45 180°; C1 on C2 equatorial; S4 on C3 axial; C10 on C11 equatorial; C14 on C13 equatorial; C17 on C19 equatorial; C12 on C13 equatorial; N18 on C17 axial; C2 on C19 equatorial | 0.00
2: C7-C8-O9-H32 174°; C16-C17-N18-H45 59°; C1 on C2 equatorial; S4 on C3 axial; C10 on C11 equatorial; C14 on C13 equatorial; C17 on C19 equatorial; C12 on C13 equatorial; N18 on C17 axial; C2 on C19 equatorial | 0.85
3: C7-C8-O9-H32 59°; C16-C17-N18-H45 -40°; C1 on C2 equatorial; S4 on C3 axial; C10 on C11 equatorial; C14 on C13 equatorial; C17 on C19 equatorial; C12 on C13 equatorial; N18 on C17 axial; C2 on C19 equatorial | 1.97
4: C7-C8-O9-H32 -64°; C16-C17-N18-H45 -71°; C1 on C2 equatorial; S4 on C3 axial; C10 on C11 equatorial; C14 on C13 equatorial; C17 on C19 equatorial; C12 on C13 equatorial; N18 on C17 axial; C2 on C19 equatorial | 2.14
5: C7-C8-O9-H32 167°; C16-C17-N18-H45 171°; C1 on C2 equatorial; S4 on C3 axial; C10 on C11 equatorial; C14 on C13 equatorial; C17 on C19 equatorial; C12 on C13 equatorial; N18 on C17 axial; C2 on C19 equatorial | 2.99

C[C@H]1[C@H]2SCCC[C@@H](O)C[C@H]2C[C@H]2CNC[C@@H](N)[C@@H]21:

1: C7-C8-O9-H32 170°; C16-C17-N18-H45 55° | 0.00
2: C7-C8-O9-H32 -53°; C16-C17-N18-H45 55° | 0.35
3: C7-C8-O9-H32 76°; C16-C17-N18-H45 170° | 0.50
4: C7-C8-O9-H32 64°; C16-C17-N18-H45 67°; C1 on C2 equatorial; S4 on C3 axial; C10 on C11 equatorial; C14 on C13 equatorial; C17 on C19 equatorial; C12 on C13 equatorial; N18 on C17 equatorial; C2 on C19 equatorial | 0.66
5: C7-C8-O9-H32 -50°; C16-C17-N18-H45 54° | 2.00

C[C@H]1[C@H]2c3ncoc3N[C@H]2[C@H](OC(F)(F)F)C[C@]1(CO)N(C)C:

1: C10-C11-O12-C13 135°; C11-O12-C13-F14 54°; C17-C18-C19-O20 -158°; C18-C19-O20-H37 19°; C17-C18-N21-C22 -74°; C1 on C2 equatorial; C4 on C3 axial; N9 on C10 equatorial; O12 on C11 equatorial; C19 on C18 axial; N21 on C18 equatorial; hydrogen bond O20-H···N21 2.00 Å | 0.00
2: C10-C11-O12-C13 134°; C11-O12-C13-F14 176°; C17-C18-C19-O20 -57°; C18-C19-O20-H37 -34°; C17-C18-N21-C22 160°; C1 on C2 equatorial; C4 on C3 axial; N9 on C10 equatorial; O12 on C11 equatorial; C19 on C18 axial; N21 on C18 equatorial; hydrogen bond O20-H···N21 2.27 Å | 2.45
3: C10-C11-O12-C13 62°; C11-O12-C13-F14 159°; C17-C18-C19-O20 -163°; C18-C19-O20-H37 22°; C17-C18-N21-C22 55°; hydrogen bond O20-H···N21 2.05 Å | 4.39
4: C10-C11-O12-C13 111°; C11-O12-C13-F14 62°; C17-C18-C19-O20 -60°; C18-C19-O20-H37 -37°; C17-C18-N21-C22 -54°; hydrogen bond O20-H···N21 2.13 Å | 5.62
5: C10-C11-O12-C13 79°; C11-O12-C13-F14 46°; C17-C18-C19-O20 46°; C18-C19-O20-H37 -180°; C17-C18-N21-C22 170° | 6.00

C[C@H]1[C@H]2c3ncoc3N[C@H]2[C@@H](OC(F)(F)F)C[C@@]1(CO)N(C)C:

1: C10-C11-O12-C13 -95°; C11-O12-C13-F14 53°; C17-C18-C19-O20 61°; C18-C19-O20-H37 42°; C17-C18-N21-C22 167°; hydrogen bond O20-H···N21 2.16 Å | 0.00
2: C10-C11-O12-C13 -110°; C11-O12-C13-F14 178°; C17-C18-C19-O20 52°; C18-C19-O20-H37 178°; C17-C18-N21-C22 -44°; C1 on C2 axial; C4 on C3 equatorial; N9 on C10 axial; O12 on C11 equatorial; C19 on C18 axial; N21 on C18 equatorial | 0.12
3: C10-C11-O12-C13 -167°; C11-O12-C13-F14 -81°; C17-C18-C19-O20 172°; C18-C19-O20-H37 -33°; C17-C18-N21-C22 -61°; hydrogen bond O20-H···N21 2.15 Å | 0.96
4: C10-C11-O12-C13 -163°; C11-O12-C13-F14 -76°; C17-C18-C19-O20 53°; C18-C19-O20-H37 71°; C17-C18-N21-C22 -38°; C1 on C2 axial; C4 on C3 equatorial; N9 on C10 axial; O12 on C11 equatorial; C19 on C18 axial; N21 on C18 equatorial | 1.42
5: C10-C11-O12-C13 -111°; C11-O12-C13-F14 178°; C17-C18-C19-O20 -52°; C18-C19-O20-H37 -180°; C17-C18-N21-C22 69° | 2.22